**Calculated conformers (isolated molecules, atoms numbered as in the SMILES, hydrogens last, machine-learned potential, ±0.4 kJ/mol)**

**CN(C)[C@H]1[C@H]2CCC[C@]21C(=O)c1ccccc1**

conformer	shape	energy above the lowest (kJ/mol)
1	C1-N2-C4-C5 -158°; C8-C9-C10-O11 -156°; C9-C10-C12-C13 -148°	0.0
2	C1-N2-C4-C5 82°; C8-C9-C10-O11 -153°; C9-C10-C12-C13 -153°	2.4
3	C1-N2-C4-C5 83°; C8-C9-C10-O11 135°; C9-C10-C12-C13 -23°	6.4
4	C1-N2-C4-C5 83°; C8-C9-C10-O11 141°; C9-C10-C12-C13 -32°	6.4

**C=C(c1ncc(CN(CO)c2nnns2)nc1O)C(C)C**

conformer	shape	energy above the lowest (kJ/mol)
1	C1-C2-C3-N4 144°; C5-C6-C7-N8 120°; C6-C7-N8-C9 88°; C7-N8-C9-O10 -85°; N8-C9-O10-H29 52°; hydrogen bond O10-H···N16 1.98 Å	0.0
2	C1-C2-C3-N4 -150°; C5-C6-C7-N8 121°; C6-C7-N8-C9 -92°; C7-N8-C9-O10 -91°; N8-C9-O10-H29 -72°	1.9
3	C1-C2-C3-N4 -149°; C5-C6-C7-N8 -105°; C6-C7-N8-C9 -97°; C7-N8-C9-O10 -75°; N8-C9-O10-H29 -67°	7.8
4	C1-C2-C3-N4 -133°; C5-C6-C7-N8 -112°; C6-C7-N8-C9 -76°; C7-N8-C9-O10 -148°; N8-C9-O10-H29 61°	8.3
5	C1-C2-C3-N4 -145°; C5-C6-C7-N8 -131°; C6-C7-N8-C9 -101°; C7-N8-C9-O10 42°; N8-C9-O10-H29 34°; hydrogen bond O10-H···N16 1.96 Å	9.2

**CCN(C=O)CB(O)O**

conformer	shape	energy above the lowest (kJ/mol)
1	C1-C2-N3-C4 109°; C2-N3-C4-O5 -174°; C2-N3-C6-B7 108°; N3-C6-B7-O8 -126°; C6-B7-O8-H18 -178°; hydrogen bond O9-H···O5 1.83 Å	0.0
2	C1-C2-N3-C4 -5°; C2-N3-C4-O5 179°; C2-N3-C6-B7 -114°; N3-C6-B7-O8 -55°; C6-B7-O8-H18 -1°; hydrogen bond O8-H···O5 1.81 Å	11.5
3	C1-C2-N3-C4 83°; C2-N3-C4-O5 7°; C2-N3-C6-B7 -75°; N3-C6-B7-O8 -18°; C6-B7-O8-H18 1°	18.3
4	C1-C2-N3-C4 -83°; C2-N3-C4-O5 -7°; C2-N3-C6-B7 73°; N3-C6-B7-O8 -163°; C6-B7-O8-H18 3°	29.2

**O=C(O)[C@H](Cc1ccccc1)Nc1ccccc1**

conformer	shape	energy above the lowest (kJ/mol)
1	O1-C2-O3-H19 -177°; O1-C2-C4-C5 -77°; C2-C4-C5-C6 179°; C4-C5-C6-C7 107°; C2-C4-N12-C13 -87°	0.0
2	O1-C2-O3-H19 178°; O1-C2-C4-C5 -36°; C2-C4-C5-C6 -73°; C4-C5-C6-C7 -94°; C2-C4-N12-C13 -153°	1.2
3	O1-C2-O3-H19 179°; O1-C2-C4-C5 -42°; C2-C4-C5-C6 -72°; C4-C5-C6-C7 -97°; C2-C4-N12-C13 -144°	1.2
4	O1-C2-O3-H19 0°; O1-C2-C4-C5 105°; C2-C4-C5-C6 -67°; C4-C5-C6-C7 -91°; C2-C4-N12-C13 -64°	4.6

**C#CCCC(O)(O)C1CC1**

conformer	shape	energy above the lowest (kJ/mol)
1	C2-C3-C4-C5 64°; C3-C4-C5-O6 -71°; C4-C5-O6-H16 47°; C4-C5-O7-H17 177°; C4-C5-C8-C9 156°	0.0
2	C2-C3-C4-C5 65°; C3-C4-C5-O6 51°; C4-C5-O6-H16 -165°; C4-C5-O7-H17 45°; C4-C5-C8-C9 -150°	4.8
3	C2-C3-C4-C5 -177°; C3-C4-C5-O6 177°; C4-C5-O6-H16 169°; C4-C5-O7-H17 67°; C4-C5-C8-C9 94°	5.4
4	C2-C3-C4-C5 -76°; C3-C4-C5-O6 172°; C4-C5-O6-H16 175°; C4-C5-O7-H17 34°; C4-C5-C8-C9 90°	8.7
5	C2-C3-C4-C5 82°; C3-C4-C5-O6 179°; C4-C5-O6-H16 -62°; C4-C5-O7-H17 -170°; C4-C5-C8-C9 -157°	8.7

**c1ccc(N2CCNCC2)cc1**

conformer	shape	energy above the lowest (kJ/mol)
1	C3-C4-N5-C6 56°	0.0
2	C3-C4-N5-C6 124°	2.2
3	C3-C4-N5-C6 159°	24.9